## Bond dissociation enthalpies (computed, gas phase, 298.15 K, ±1.8 kJ/mol)

### C=C(O)C=COC

bond	radicals formed	bond dissociation enthalpy (kJ/mol)
C-O	C=C(O)C=C[O] + [CH3] (methyl radical)	207.7
O-H	C=C([O])C=COC + [H] (hydrogen atom)	352.1
C-H	[CH2]OC=CC(=C)O + [H] (hydrogen atom)	411.8
C-O	[CH]=CC(=C)O + C[O] (methoxy radical)	423.9
C-O	C=[C]C=COC + [OH] (hydroxyl radical)	435.1
C-H	C=C(O)[C]=COC + [H] (hydrogen atom)	443.6
C-H	C=C(O)C=[C]OC + [H] (hydrogen atom)	460.3
C-H	[CH]=C(O)C=COC + [H] (hydrogen atom)	478.0
C-C	C=[C]O + [CH]=COC	489.5

### C=C([SiH3])C=CCl

bond	radicals formed	bond dissociation enthalpy (kJ/mol)
C-Si	C=[C]C=CCl + [SiH3]	357.3
Si-H	C=C([SiH2])C=CCl + [H] (hydrogen atom)	380.9
C-Cl	[CH]=CC(=C)[SiH3] + [Cl] (chlorine atom)	396.3
C-H	C=C([SiH3])[C]=CCl + [H] (hydrogen atom)	427.1
C-C	C=[C][SiH3] + [CH]=CCl	452.6
C-H	C=C([SiH3])C=[C]Cl + [H] (hydrogen atom)	454.5
C-H	[CH]=C([SiH3])C=CCl + [H] (hydrogen atom)	456.8